Reaction energies, calculated (gas phase, 298.15 K, ±0.02 eV):

| reaction | type | reaction enthalpy (eV) | ΔG (eV) | log10 K |
| --- | --- | --- | --- | --- |
| C#CCCC(P)Br → C#CCC=CP + hydrogen bromide, Br | reverse of the addition of hydrogen bromide to the C=C bond | 0.722 | 0.241 | -4.1 |
| C=CCC=CP → C#CCC=CP + hydrogen, [H][H] | reverse of the hydrogenation of the C#C bond to C=C | 1.773 | 1.396 | -23.6 |
| CC1(C=CP)CC=CCC1 → C=C(C)C=CP + 1,3-butadiene, C=CC=C | reverse of the Diels-Alder reaction with 1,3-butadiene | 1.507 | 0.859 | -14.5 |
| C=CC=CP + ethane, CC → C=C(C)C=CP + methane, C | reverse of the exchange of groups with methane | -0.257 | -0.214 | 3.6 |